Computed geometry and vibrations (gas phase, Å, at the energy minimum)

C=C[C@H](CC(=O)O)C[C@@H](Cl)C=C, C9H13ClO2

Frequencies (harmonic, cm-1): 37, 47, 52, 73, 85, 105, 113, 181, 222, 280, 303, 308, 323, 372, 443, 468, 508, 585, 614, 651, 691, 728, 802, 834, 871, 904, 937, 946, 950, 984, 1014, 1021, 1048, 1076, 1109, 1132, 1138, 1204, 1232, 1249, 1268, 1279, 1313, 1320, 1336, 1358, 1366, 1380, 1391, 1464, 1465, 1477, 1493, 1691, 1693, 1822, 3036, 3056, 3067, 3086, 3111, 3123, 3131, 3145, 3146, 3161, 3238, 3242, 3773
Zero-point energy: 128.8 kcal/mol
Entropy at 298.15 K (vibrations below 60 cm^-1 counted as 60): 494.6 J/(mol K)
Rotational constants (GHz): 1.411, 0.383, 0.351

25
C9H13ClO2
Cl -0.437 3.611 1.338
H 0.416 -0.193 -0.800
C -0.668 2.293 -0.987
H -1.628 -1.393 -1.087
H 1.831 -1.127 1.745
H 1.640 -3.367 -1.511
C 0.567 1.147 0.880
H -2.546 -2.017 0.394
H 0.212 2.750 -1.428
H -1.731 2.169 -2.801
H 0.604 1.086 1.970
C -1.722 1.981 -1.737
C 1.736 -1.045 0.664
H -2.603 1.530 -1.300
H 1.494 1.622 0.552
H -0.836 -1.097 1.858
C -1.694 -1.490 -0.011
O 1.644 -2.440 -1.242
C 0.469 -0.262 0.288
C -0.604 2.032 0.479
H 2.612 -0.523 0.276
C -0.751 -0.982 0.781
H -1.543 1.609 0.825
O 1.803 -3.455 0.748
C 1.734 -2.441 0.107

NS(=O)(=O)c1cnoc1, C3H4N2O3S

Frequencies (harmonic, cm-1): 45, 125, 155, 207, 342, 362, 387, 454, 518, 576, 611, 645, 658, 869, 883, 896, 901, 925, 1005, 1095, 1152, 1167, 1202, 1274, 1373, 1424, 1487, 1592, 1620, 3264, 3286, 3540, 3655
Zero-point energy: 53.9 kcal/mol
Entropy at 298.15 K (vibrations below 60 cm^-1 counted as 60): 374.8 J/(mol K)
Rotational constants (GHz): 3.268, 1.038, 0.934

13
C3H4N2O3S
O 0.286 -0.453 2.650
H -0.706 1.232 -2.464
S 0.334 -0.276 -1.229
N -0.082 1.245 -1.671
H 0.721 1.842 -1.803
O 1.745 -0.435 -1.354
C 0.905 -0.428 1.470
O -0.595 -1.144 -1.872
N -1.093 -0.342 2.442
C -0.002 -0.301 0.472
C -1.250 -0.256 1.151
H -2.241 -0.170 0.738
H 1.977 -0.512 1.470

C=C/C=C(/F)C(=O)S(C)(=O)=O, C6H7FO3S

Frequencies (harmonic, cm-1): 28, 67, 117, 125, 176, 178, 205, 235, 249, 289, 333, 356, 401, 447, 460, 529, 583, 646, 666, 718, 766, 922, 953, 957, 973, 976, 1034, 1060, 1183, 1198, 1235, 1320, 1351, 1356, 1384, 1453, 1458, 1459, 1631, 1671, 1750, 3070, 3152, 3167, 3175, 3195, 3224, 3253
Zero-point energy: 78.8 kcal/mol
Entropy at 298.15 K (vibrations below 60 cm^-1 counted as 60): 448.0 J/(mol K)
Rotational constants (GHz): 2.095, 0.571, 0.494

18
C6H7FO3S
H -1.614 -2.097 2.177
C 0.429 0.849 -3.753
C 0.440 1.351 -1.382
H -0.752 -1.966 3.740
H 0.115 -2.563 2.293
C -0.077 -0.213 0.528
C -0.661 -1.899 2.658
O -1.276 0.630 2.741
C 0.259 0.437 -2.488
H -0.014 -0.584 -2.271
S -0.191 -0.225 2.369
H 0.702 1.871 -3.977
C 0.297 1.074 -0.076
H 0.723 2.371 -1.616
O -0.312 -1.234 -0.070
O 1.128 -0.020 2.887
H 0.297 0.172 -4.583
F 0.508 2.043 0.823

C=C/C=C(\F)C(=O)S(C)(=O)=O, C6H7FO3S

Frequencies (harmonic, cm-1): 30, 67, 95, 116, 162, 190, 198, 215, 256, 290, 333, 351, 398, 456, 461, 532, 543, 683, 719, 752, 817, 893, 958, 958, 972, 980, 1019, 1023, 1171, 1192, 1260, 1322, 1353, 1370, 1386, 1451, 1458, 1464, 1644, 1687, 1748, 3070, 3154, 3176, 3196, 3196, 3207, 3253
Zero-point energy: 78.9 kcal/mol
Entropy at 298.15 K (vibrations below 60 cm^-1 counted as 60): 451.3 J/(mol K)
Rotational constants (GHz): 1.580, 0.659, 0.513

18
C6H7FO3S
H 3.007 2.142 0.690
O 1.250 -0.741 1.672
C 1.133 0.383 -0.741
H -3.394 -1.258 0.812
H -2.513 -1.070 -2.126
O 0.379 1.580 1.514
O 2.070 0.691 -1.431
C -3.464 -1.339 -0.264
F -0.178 -0.217 -2.579
C 2.943 1.191 1.206
H 3.104 1.315 2.275
H -1.110 -0.396 0.573
S 1.301 0.568 1.086
C -1.198 -0.488 -0.501
C -2.437 -0.987 -1.051
C -0.142 -0.128 -1.246
H 3.634 0.465 0.790
H -4.387 -1.712 -0.681

C=C[C@H](C)OC(=O)CCO, C7H12O3

Frequencies (harmonic, cm-1): 31, 60, 66, 103, 141, 186, 237, 263, 274, 339, 370, 381, 466, 528, 541, 594, 692, 708, 852, 877, 897, 934, 958, 994, 995, 1014, 1076, 1089, 1108, 1167, 1203, 1221, 1233, 1278, 1317, 1346, 1359, 1402, 1411, 1419, 1437, 1458, 1467, 1497, 1505, 1513, 1698, 1771, 3030, 3049, 3058, 3099, 3105, 3112, 3133, 3138, 3148, 3158, 3245, 3801
Zero-point energy: 116.6 kcal/mol
Entropy at 298.15 K (vibrations below 60 cm^-1 counted as 60): 441.2 J/(mol K)
Rotational constants (GHz): 2.593, 0.680, 0.607

22
C7H12O3
H 1.644 -0.055 2.235
C -1.373 -0.061 -2.664
C 2.076 -2.047 1.531
H 2.485 -0.090 0.695
H -1.835 0.342 -0.139
H -1.160 -0.153 -3.718
H -0.108 1.591 -2.358
H -1.680 2.581 0.948
C -0.810 0.889 -1.921
C -1.509 2.480 -0.122
C -1.092 1.068 -0.464
O 0.131 0.823 0.283
H -2.427 2.726 -0.652
C 0.403 -0.456 0.571
O -0.327 -1.381 0.297
O 1.134 -2.695 2.359
C 1.719 -0.592 1.288
H 0.313 -2.711 1.858
H -2.057 -0.774 -2.225
H -0.735 3.185 -0.420
H 2.174 -2.567 0.574
H 3.034 -2.105 2.044